Computed deprotonation enthalpies of CS(=O)(=O)CC(=O)N=CF (isolated molecules, 298.15 K, from a machine-learned potential, ±0.02 eV)

ion formed: atom | deprotonation enthalpy (eV)
CS(=O)(=O)[CH-]C(=O)N=CF: C | 14.443
[CH2-]S(=O)(=O)CC(=O)N=CF: C | 15.348